**Geometry (computed, gas phase, Å, at the energy minimum)**

32
C10H15BrFN3O2
C 1.53 -0.93 0.93
H 2.41 -1.34 1.39
C 0.02 0.98 0.73
N 1.08 -3.01 -0.25
C 1.13 -3.15 -2.73
Br 2.23 1.30 2.50
O -1.60 2.29 1.76
O -1.22 4.84 -0.05
H -2.81 2.79 0.15
H -0.64 4.07 -0.10
H 0.75 -4.72 -1.31
H 0.31 2.70 1.66
C -2.09 4.60 1.04
F -1.78 0.76 -0.74
H -1.62 4.89 1.99
C -2.55 3.16 1.14
N 2.39 -3.45 0.04
C 0.54 -3.66 -1.43
H -2.96 5.24 0.89
C -0.38 -1.08 -0.52
H 2.21 -3.30 -2.74
C -0.71 0.21 -0.17
H -1.02 -1.59 -1.23
C 1.15 0.36 1.27
H -0.54 -3.54 -1.42
H 0.93 -2.08 -2.87
H -3.41 3.09 1.80
H 2.47 -3.61 1.03
C 0.76 -1.69 0.04
H 3.07 -2.74 -0.22
H 0.71 -3.68 -3.58
N -0.36 2.31 1.00

Structure: CCN(N)c1cc(F)c(NOCCO)c(Br)c1

17
C4H8N4O
H -2.34 -0.22 0.81
N 1.57 1.54 -1.98
H 3.40 1.82 -1.06
H 0.86 -0.61 1.85
H -2.20 -2.16 -0.75
O 0.35 1.05 -1.42
H -0.99 -2.30 0.52
N 1.85 1.05 0.22
N -0.03 -0.11 1.93
H 0.16 0.70 2.51
N -0.39 0.37 0.65
C -1.29 -1.72 -0.34
H -1.86 0.32 -0.80
C -1.56 -0.27 0.06
C 0.62 0.80 -0.14
H -0.52 -1.77 -1.10
C 2.37 1.50 -0.96

Structure: CCN(N)c1ncno1

54
C15H30N4O3S2
H 2.72 -0.94 2.35
N -2.80 -2.93 0.85
H -3.80 -2.76 0.87
H 0.70 -1.67 -1.95
H -2.64 -3.79 0.34
H 2.19 -0.03 -3.44
C 1.23 2.26 -2.08
C 1.71 0.12 0.13
H -0.94 -2.80 -4.86
H 2.20 -0.86 0.09
S -0.35 -2.29 0.06
C -2.12 -1.84 0.15
C 0.66 1.76 1.75
O -2.19 0.54 0.47
H -0.70 2.75 -2.91
C -0.99 -2.68 -3.78
H -2.11 0.04 2.92
C -2.22 -0.56 0.99
H -2.71 -2.59 -1.74
N -2.31 -0.75 2.32
S -0.05 2.01 3.40
H -1.74 -3.38 -3.41
H -0.78 -0.67 -3.97
H -0.20 1.92 1.09
O 1.69 2.70 1.47
C 2.35 0.06 2.56
C -0.02 -1.15 -1.32
H 0.08 4.07 -2.02
H 1.78 2.55 -2.98
C 1.90 0.14 4.01
H 1.85 2.51 -1.21
H 0.40 -0.33 1.77
N 1.02 0.81 -2.20
C 1.39 1.52 4.39
C 1.22 0.36 1.56
C 0.61 0.19 -0.93
H 2.49 0.85 -0.10
H -1.54 0.15 -2.06
C -0.10 2.99 -2.03
H 1.11 -0.59 4.20
C -1.37 -0.93 -2.07
N -1.38 -1.31 -3.48
H 1.35 3.57 1.68
C -2.51 -1.60 -1.30
H -0.02 -2.98 -3.36
H -3.42 -1.01 -1.38
H -0.68 2.75 -1.15
H 2.18 2.27 4.24
H 3.17 0.75 2.39
O 2.30 0.23 -2.53
H 1.07 1.56 5.42
H 2.74 -0.12 4.67
H -0.20 0.82 -0.56
H -2.24 -1.69 2.67

Structure: CCN(O)[C@H](C[C@H]1CCCS[C@H]1O)[C@H]1S[C@@](N)(C(N)=O)C[C@@H]1NC

54
C15H30N4O3S2
H 4.34 -0.00 -0.44
H -1.33 5.48 -0.73
H -3.54 4.70 -0.94
H 0.24 0.36 1.26
H -1.71 0.92 -1.69
H -1.56 3.19 -1.85
C 1.75 -2.48 1.99
O -0.60 -2.79 -0.97
O -1.58 2.55 2.11
H 2.44 1.18 0.62
H 2.76 -0.62 2.14
H 3.53 -1.75 1.01
C -0.81 0.88 -1.06
C 0.33 -0.57 0.70
H -1.04 4.62 0.78
H 0.03 2.14 0.47
H 3.85 1.50 -1.25
H 1.81 -2.01 3.96
C -2.02 1.98 0.89
C -1.52 4.55 -0.20
H 0.05 1.02 -1.72
H 1.53 -4.85 2.85
H 3.32 -0.06 -1.88
C 1.78 -0.71 0.23
C -2.76 -1.59 -2.39
C -1.27 -1.41 -2.68
N 2.29 0.59 -0.20
C 1.80 -3.77 1.16
H -3.17 -0.76 -1.82
H -2.33 2.57 2.71
H -2.93 -2.51 -1.84
C 2.57 -1.37 1.36
H -1.08 -0.47 -3.19
H 1.57 -5.77 1.36
S 0.02 -1.87 1.94
C 3.52 0.50 -0.97
H -2.29 0.93 1.05
N 1.68 -4.91 1.86
C -0.72 -0.52 -0.44
N 2.07 -2.80 3.38
H 1.79 -1.36 -0.65
H -3.40 5.05 0.78
H 0.06 3.59 -1.32
O 1.91 -3.74 -0.06
H -1.69 -0.79 0.00
H -3.31 -1.64 -3.33
C -3.03 4.41 -0.02
S -3.57 2.69 0.30
C -0.94 3.37 -0.97
H 0.30 -3.13 -0.85
H -0.93 -2.21 -3.33
C -0.88 2.09 -0.12
N -0.39 -1.47 -1.51
H 3.06 -2.95 3.48

Structure: CCN(O)[C@H](C[C@H]1CCCS[C@@H]1O)[C@H]1S[C@@](N)(C(N)=O)C[C@@H]1NC

30
C8H16N4OS
C -1.42 -0.17 -0.77
H 0.24 0.36 -3.15
H -1.34 0.61 -1.53
N -1.85 -1.42 -1.37
H 0.47 -2.57 0.37
N 3.26 0.73 -3.90
C 1.07 0.57 -2.48
H -1.72 -1.29 2.07
C -0.11 -0.51 -0.06
C 0.41 1.80 0.63
C 2.29 0.66 -3.27
H 1.26 2.38 2.52
S 1.28 -0.78 -1.27
H -1.30 -1.60 -2.20
H -1.23 -2.99 2.15
H -2.31 -2.63 0.12
N 0.21 0.40 1.01
C -0.42 -1.94 0.48
H 2.07 -0.09 0.97
H 1.34 1.91 0.06
H 0.90 1.52 -1.98
N -1.48 -2.45 -0.43
H -0.49 2.61 2.41
C 0.45 2.68 1.86
C -0.89 -1.98 1.92
O 1.39 -0.04 1.67
H -0.09 -1.71 2.60
H 0.60 3.72 1.57
H -0.43 2.08 -0.01
H -2.14 0.15 -0.02

Structure: CCN(O)[C@]1(SCC#N)CNN[C@@H]1C

24
C7H13NO3
H 0.96 0.31 3.20
C -1.78 -0.26 -1.80
H 2.55 0.54 2.48
H -0.14 1.19 -2.45
O -1.26 -2.37 -0.45
H 0.79 -0.78 -1.29
C 0.07 -0.20 -0.69
C -1.26 -0.97 -0.53
C 1.24 -0.72 1.33
O -0.52 3.02 -0.67
H -0.82 -2.71 -1.23
N 0.66 0.34 0.51
H -2.82 0.06 -1.81
C -0.69 0.82 -1.59
O 1.77 1.14 0.06
H -2.08 1.85 -0.19
H -1.57 -0.85 -2.69
C -1.14 1.99 -0.75
H -1.78 -0.61 0.36
H 2.04 -1.22 0.77
C 1.76 -0.18 2.65
H 0.45 -1.45 1.49
H 2.15 -0.99 3.26
H 1.40 2.03 0.04

Structure: CCN(O)[C@H]1[C@H](O)C[C@H]1C=O